**Enthalpies of isomers, calculated (gas phase, 298.15 K)**

**C7H15NOS (±0.5 kcal/mol)**

isomer                      relative enthalpy (kcal/mol)
CN(C)[C@@H]1CCC[C@@H](S)O1  0.0
CSN1CCC(CO)CC1              2.0
CC(C)N1CCO[C@@H](S)C1       2.4
CC(C)[C@@H]1CN(S)CCO1       5.5
CCN1CCO[C@@H](SC)C1         5.5
CC[C@@H]1CN(SC)CCO1         6.9

**C11H22N4O4Si (±0.3 kcal/mol)**

isomer                                              relative enthalpy (kcal/mol)
CC[Si](C)(C)[C@@H](NO)[C@@H](C)n1cc(NO)c(C(=O)O)n1  0.0
CC[Si](C)(C)[C@@H](NO)[C@H](C)n1cc(NO)c(C(=O)O)n1   0.1

**C8H10FNO (±0.5 kcal/mol)**

isomer                       relative enthalpy (kcal/mol)
N[C@@](O)(F)Cc1ccccc1        0.0
OCc1cccc(NCF)c1              20.3
N#CC[C@@H]1CC[C@@H](CF)C1=O  20.3
Nc1ccc(COCF)cc1              20.8
CNc1ccc(F)cc1CO              22.8
COc1cccc(NCF)c1              26.3
CN(C)c1cccc(O)c1F            29.4
FCc1cc(C2CCC2)on1            68.0

**C12H16F3N5O4 (±0.3 kcal/mol)**

isomer                                               relative enthalpy (kcal/mol)
CN(C(=O)CC(F)(F)F)[C@@]1(N[C@@H](C=O)c2nnno2)CCCCO1  0.0
CN(C(=O)CC(F)(F)F)[C@@]1(N[C@H](C=O)c2nnno2)CCCCO1   0.6

**C8H14O2 (±0.5 kcal/mol)**

isomer                         relative enthalpy (kcal/mol)
CC(=O)CCCCCC=O                 0.0
O[C@H]1CC[C@H]([C@@H]2CO2)CC1  18.0
COC/C=C(/C)CC(C)=O             18.8
CC(C)CC(=O)C[C@@H]1CO1         21.7
O=C[C@@H](CCO)CC1CC1           25.3
OC(O)(CC1CC1)C1CC1             27.8

**C8H8O2 (±0.2 kcal/mol)**

isomer              relative enthalpy (kcal/mol)
C#CCC(=O)/C=C/CC=O  0.0
C#CCC(=O)/C=C\CC=O  0.1